## Electron affinities of radicals, calculated (gas phase, 298.15 K, machine-learned potential, ±2 kJ/mol)

radical: anion, electron affinity (kJ/mol)
CN(C)C[N]c1ccccc1: CN(C)C[N-]c1ccccc1, 171